**Computed reaction thermochemistry (isolated molecules, 298.15 K, ±1.7 to 5 kJ/mol)**

reaction: ΔH (kJ/mol) | Gibbs energy of reaction (kJ/mol) | log10 K
- CC(=O)NCC(=O)Nc1cccc(C(F)(F)F)c1 + water (O) -> acetic acid (CC(=O)O) + NCC(=O)Nc1cccc(C(F)(F)F)c1: 23.6 | 14.4 | -2.5
- CC(=O)NCC(=O)Nc1cccc(C(F)(F)F)c1 + methane (C) -> CC(=O)NCC(=O)Nc1cccc(C)c1 + fluoroform (FC(F)F): 22.9 | 11.4 | -2.0
- CC(=O)NCC(=O)Nc1cccc(C(F)(F)F)c1 + chlorine (ClCl) -> CC(=O)NCC(=O)Nc1cc(Cl)cc(C(F)(F)F)c1 + hydrogen chloride (Cl): -119.7 | -116.9 | 20.5
- CC(=O)NCC(=O)Nc1cccc(C(F)(F)F)c1 + nitric acid (O[N+](=O)[O-]) -> CC(=O)NCC(=O)Nc1cc([N+](=O)[O-])cc(C(F)(F)F)c1 + water (O): -120.7 | -113.8 | 19.9
- CC(=O)NCC(=O)Nc1cccc(C(F)(F)F)c1 + chlorine (ClCl) -> CC(=O)NC(Cl)C(=O)Nc1cccc(C(F)(F)F)c1 + hydrogen chloride (Cl): -102.8 | -99.8 | 17.5
- CC(=O)NCC(=O)Nc1cccc(C(F)(F)F)c1 + water (O) -> CC(=O)NCC(=O)O + Nc1cccc(C(F)(F)F)c1: 18.2 | 5.4 | -0.9
- CC(=O)NCC(=O)Nc1cccc(C(F)(F)F)c1 + chlorine (ClCl) -> CC(=O)NCC(=O)Nc1ccc(Cl)c(C(F)(F)F)c1 + hydrogen chloride (Cl): -109.0 | -105.6 | 18.5
- CC(=O)NCC(=O)Nc1cccc(C(F)(F)F)c1 + nitric acid (O[N+](=O)[O-]) -> CC(=O)NCC(=O)Nc1ccc([N+](=O)[O-])c(C(F)(F)F)c1 + water (O): -96.0 | -87.8 | 15.4
- Nc1ccc(CC(=O)S)cc1 + methane (C) -> CCc1ccc(N)cc1 + O=CS: 41.8 | 32.3 | -5.7
- Nc1ccc(CC(=O)S)cc1 + chlorine (ClCl) -> Nc1ccc(CC(=O)S)cc1Cl + hydrogen chloride (Cl): -127.2 | -123.6 | 21.6
- Nc1ccc(CC(=O)S)cc1 + nitric acid (O[N+](=O)[O-]) -> Nc1ccc(CC(=O)S)cc1[N+](=O)[O-] + water (O): -134.6 | -126.9 | 22.2
- Nc1ccc(CC(=O)S)cc1 + chlorine (ClCl) -> Nc1ccc(C(Cl)C(=O)S)cc1 + hydrogen chloride (Cl): -111.0 | -107.5 | 18.8
- Nc1ccc(CC(=O)S)cc1 + chlorine (ClCl) -> Nc1ccc(CC(=O)S)c(Cl)c1 + hydrogen chloride (Cl): -124.6 | -121.4 | 21.3
- Nc1ccc(CC(=O)S)cc1 + nitric acid (O[N+](=O)[O-]) -> Nc1ccc(CC(=O)S)c([N+](=O)[O-])c1 + water (O): -121.4 | -113.0 | 19.8
- Nc1ccc(CC(=O)S)cc1 + methane (C) -> CC(=O)S + Cc1ccc(N)cc1: 10.6 | -4.1 | 0.7
- C=CCCCC(Cl)B(O)O + water (O) -> CC(O)CCCC(Cl)B(O)O: -50.3 | -3.5 | 0.6
- C=CCCCC(Cl)B(O)O + hydrogen bromide (Br) -> CC(Br)CCCC(Cl)B(O)O: -83.5 | -36.1 | 6.3
- C=CCCCC(Cl)B(O)O + 1,3-butadiene (C=CC=C) -> OB(O)C(Cl)CCCC1CC=CCC1: -166.0 | -100.4 | 17.6
- C=CCCCC(Cl)B(O)O + chlorine (ClCl) -> C=CCC(Cl)CC(Cl)B(O)O + hydrogen chloride (Cl): -130.7 | -126.2 | 22.1
- C=CCCCC(Cl)B(O)O + hydrogen ([H][H]) -> CCCCCC(Cl)B(O)O: -122.3 | -84.5 | 14.8
- C=CCCCC(Cl)B(O)O + hydrogen chloride (Cl) -> CC(Cl)CCCC(Cl)B(O)O: -75.6 | -29.6 | 5.2
- C=CCCCC(Cl)B(O)O + hydrogen chloride (Cl) -> OB(O)C(Cl)CCCCCCl: -59.9 | -11.8 | 2.1
- C=CCCCC(Cl)B(O)O + methane (C) -> ethylene (C=C) + CCCCC(Cl)B(O)O: 23.4 | 19.7 | -3.5
- COC(=O)c1cccc(C(=O)OC[N+](=O)[O-])c1 + methane (C) -> methyl formate (COC=O) + Cc1cccc(C(=O)OC[N+](=O)[O-])c1: 37.8 | 25.1 | -4.4
- COC(=O)c1cccc(C(=O)OC[N+](=O)[O-])c1 + 3 hydrogen ([H][H]) -> COC(=O)c1cccc(C(=O)OCN)c1 + 2 water (O): -470.8 | -457.7 | 80.2
- COC(=O)c1cccc(C(=O)OC[N+](=O)[O-])c1 + water (O) -> COC(=O)c1cccc(C(=O)O)c1 + O=[N+]([O-])CO: -0.8 | -10.1 | 1.8
- COC(=O)c1cccc(C(=O)OC[N+](=O)[O-])c1 + chlorine (ClCl) -> COC(=O)c1ccc(Cl)c(C(=O)OC[N+](=O)[O-])c1 + hydrogen chloride (Cl): -100.3 | -97.9 | 17.1
- COC(=O)c1cccc(C(=O)OC[N+](=O)[O-])c1 + methane (C) -> COC(=O)c1cccc(C)c1 + O=COC[N+](=O)[O-]: 43.5 | 28.6 | -5.0
- COC(=O)c1cccc(C(=O)OC[N+](=O)[O-])c1 + nitric acid (O[N+](=O)[O-]) -> COC(=O)c1cccc(C(=O)OC[N+](=O)[O-])c1[N+](=O)[O-] + water (O): -76.6 | -69.8 | 12.2
- COC(=O)c1cccc(C(=O)OC[N+](=O)[O-])c1 + chlorine (ClCl) -> O=C(OCCl)c1cccc(C(=O)OC[N+](=O)[O-])c1 + hydrogen chloride (Cl): -110.7 | -108.2 | 19.0
- COC(=O)c1cccc(C(=O)OC[N+](=O)[O-])c1 + chlorine (ClCl) -> COC(=O)c1cccc(C(=O)OC(Cl)[N+](=O)[O-])c1 + hydrogen chloride (Cl): -96.6 | -93.9 | 16.5
- C#Cc1c[nH]c(C(C)(C)C)n1 + nitric acid (O[N+](=O)[O-]) -> C#Cc1nc(C(C)(C)C)[nH]c1[N+](=O)[O-] + water (O): -115.6 | -109.0 | 19.1
- C#Cc1c[nH]c(C(C)(C)C)n1 + methane (C) -> C#Cc1c[nH]c(C)n1 + isobutane (CC(C)C): 18.1 | 7.4 | -1.3
- C#Cc1c[nH]c(C(C)(C)C)n1 + methane (C) -> C#Cc1c[nH]c(C(C)C)n1 + ethane (CC): 20.4 | 14.2 | -2.5
- C#Cc1c[nH]c(C(C)(C)C)n1 + hydrogen ([H][H]) -> C=Cc1c[nH]c(C(C)(C)C)n1: -180.3 | -142.8 | 25.0
- C#Cc1c[nH]c(C(C)(C)C)n1 + chlorine (ClCl) -> C#Cc1nc(C(C)(C)C)[nH]c1Cl + hydrogen chloride (Cl): -109.3 | -107.5 | 18.8
- C#Cc1c[nH]c(C(C)(C)C)n1 + chlorine (ClCl) -> C#Cc1c[nH]c(C(C)(C)CCl)n1 + hydrogen chloride (Cl): -123.5 | -119.7 | 21.0
- CC(=O)S + methane (C) -> ethane (CC) + O=CS: 42.4 | 42.4 | -7.4
- CC(=O)S + chlorine (ClCl) -> O=C(S)CCl + hydrogen chloride (Cl): -100.5 | -96.6 | 16.9
- N#CC(N)(CB(O)O)c1ccccc1 + chlorine (ClCl) -> N#CC(N)(CB(O)O)c1cccc(Cl)c1 + hydrogen chloride (Cl): -121.1 | -118.2 | 20.7
- N#CC(N)(CB(O)O)c1ccccc1 + methane (C) -> CCB(O)O + N#CC(N)c1ccccc1: 40.7 | 25.5 | -4.5
- N#CC(N)(CB(O)O)c1ccccc1 + water (O) -> NC(=O)C(N)(CB(O)O)c1ccccc1: -92.3 | -42.6 | 7.5
- N#CC(N)(CB(O)O)c1ccccc1 + chlorine (ClCl) -> N#CC(N)(c1ccccc1)C(Cl)B(O)O + hydrogen chloride (Cl): -123.5 | -119.1 | 20.9
- N#CC(N)(CB(O)O)c1ccccc1 + nitric acid (O[N+](=O)[O-]) -> N#CC(N)(CB(O)O)c1cccc([N+](=O)[O-])c1 + water (O): -131.8 | -123.5 | 21.6
- N#CC(N)(CB(O)O)c1ccccc1 + chlorine (ClCl) -> N#CC(N)(CB(O)O)c1ccccc1Cl + hydrogen chloride (Cl): -106.7 | -103.1 | 18.1
- N#CC(N)(CB(O)O)c1ccccc1 + methane (C) -> hydrogen cyanide (C#N) + CC(N)(CB(O)O)c1ccccc1: 33.2 | 31.9 | -5.6
- N#CC(N)(CB(O)O)c1ccccc1 + nitric acid (O[N+](=O)[O-]) -> N#CC(N)(CB(O)O)c1ccc([N+](=O)[O-])cc1 + water (O): -124.6 | -118.5 | 20.8
- C=C(C)C(C=O)Cc1ccc(C#N)cc1 + methylamine (CN) -> C=C(C)C(C=NC)Cc1ccc(C#N)cc1 + water (O): -20.9 | -14.4 | 2.5
- C=C(C)C(C=O)Cc1ccc(C#N)cc1 + water (O) -> CC(C)(O)C(C=O)Cc1ccc(C#N)cc1: -50.0 | -0.5 | 0.1
- C=C(C)C(C=O)Cc1ccc(C#N)cc1 + hydrogen ([H][H]) -> CC(C)C(C=O)Cc1ccc(C#N)cc1: -117.1 | -79.4 | 13.9
- C=C(C)C(C=O)Cc1ccc(C#N)cc1 + methane (C) -> C=C(C)C(C)C=O + Cc1ccc(C#N)cc1: 12.1 | -2.9 | 0.5
- C=C(C)C(C=O)Cc1ccc(C#N)cc1 + water (O) -> CC(CO)C(C=O)Cc1ccc(C#N)cc1: -26.0 | 22.7 | -4.0
- C=C(C)C(C=O)Cc1ccc(C#N)cc1 + water (O) -> C=C(C)C(C=O)Cc1ccc(C(N)=O)cc1: -71.1 | -23.2 | 4.1
- C=C(C)C(C=O)Cc1ccc(C#N)cc1 + chlorine (ClCl) -> C=C(C)C(C=O)C(Cl)c1ccc(C#N)cc1 + hydrogen chloride (Cl): -117.8 | -113.8 | 19.9
- C=C(C)C(C=O)Cc1ccc(C#N)cc1 + nitric acid (O[N+](=O)[O-]) -> C=C(C)C(C=O)Cc1ccc(C#N)c([N+](=O)[O-])c1 + water (O): -100.8 | -93.5 | 16.4